## Bond lengths and angles of OC[C@]1(Cc2nnns2)CCCCO1, computed (gas phase, atoms numbered as in the SMILES, hydrogens last)

bond	length (Å)
O1-C2	1.413
C2-C3	1.537
C3-C4	1.532
C4-C5	1.490
C5:N6	1.315
N6:N7	1.356
N7:N8	1.277
N8:S9	1.679
C3-C10	1.527
C10-C11	1.525
C11-C12	1.523
C12-C13	1.516
C13-O14	1.425
O14-C3	1.428
S9:C5	1.692

angle	value (degrees)
O1-C2-C3	112.0
C2-C3-C4	110.4
C2-C3-C10	111.8
C2-C3-O14	110.0
C4-C3-C10	108.7
C4-C3-O14	104.3
C10-C3-O14	111.4
C3-C4-C5	112.4
C4-C5-N6	122.2
C4-C5-S9	126.8
N6-C5-S9	111.0
C5-N6-N7	111.8
N6-N7-N8	115.6
N7-N8-S9	110.9